Computed bond dissociation enthalpies (gas phase, 298.15 K, machine-learned potential, ±0.5 kcal/mol):

N#CCC(Cl)CC(F)F

bond: radicals formed, bond dissociation enthalpy (kcal/mol)
- C-F: N#CCC(Cl)C[CH]F + [F] (fluorine atom), 120.8
- C-C: [C]#N + [CH2]C(Cl)CC(F)F, 118.3
- C-H: N#CCC(Cl)C[C](F)F + [H] (hydrogen atom), 102.1
- C-H: N#CCC(Cl)[CH]C(F)F + [H] (hydrogen atom), 102.1
- C-H: N#CC[C](Cl)CC(F)F + [H] (hydrogen atom), 97.7
- C-C: [CH2]C(Cl)CC#N + F[CH]F, 94.7
- C-H: N#C[CH]C(Cl)CC(F)F + [H] (hydrogen atom), 93.8
- C-C: N#CC[CH]Cl + [CH2]C(F)F, 90.6
- C-Cl: N#CC[CH]CC(F)F + [Cl] (chlorine atom), 83.6
- C-C: [CH2]C#N + FC(F)C[CH]Cl, 79.8

N#CCC(Cl)CO

- C-C: [C]#N + [CH2]C(Cl)CO, 118.8
- O-H: N#CCC(Cl)C[O] + [H] (hydrogen atom), 106.9
- C-H: N#CC[C](Cl)CO + [H] (hydrogen atom), 99.0
- C-H: N#CCC(Cl)[CH]O + [H] (hydrogen atom), 95.8
- C-O: [CH2]C(Cl)CC#N + [OH] (hydroxyl radical), 95.4
- C-H: N#C[CH]C(Cl)CO + [H] (hydrogen atom), 94.0
- C-C: N#CC[CH]Cl + [CH2]O, 87.6
- C-Cl: N#CC[CH]CO + [Cl] (chlorine atom), 85.9
- C-C: [CH2]C#N + OC[CH]Cl, 81.9